# Conformers of FC/C=C/CS (calculated, gas phase, atoms numbered as in the SMILES, hydrogens last, ±0.4 kJ/mol)

| conformer | shape | relative energy (kJ/mol) |
| --- | --- | --- |
| 1 | F1-C2-C3-C4 122°; C3-C4-C5-S6 120°; C4-C5-S6-H13 -57° | 0.0 |
| 2 | F1-C2-C3-C4 122°; C3-C4-C5-S6 4°; C4-C5-S6-H13 63° | 4.3 |